Calculated interaction energies (isolated molecules, molecules kept rigid in the shapes that they have in contact, zero with the same shapes far apart, ±0.004 eV)

CS and O=C=O, S···C

| distance (Å) | energy (eV) |
| --- | --- |
| 2.94 | -0.038 |
| 3.14 | -0.094 |
| 3.34 | -0.106 |
| 3.54 | -0.100 |
| 3.74 | -0.086 |
| 4.04 | -0.064 |
| 4.34 | -0.046 |
| 4.84 | -0.027 |
| 5.34 | -0.016 |
| 6.34 | -0.006 |
| 7.34 | -0.003 |
| 9.34 | -0.001 |

S/C=C/CBr and C=C, Br···C

| distance (Å) | energy (eV) |
| --- | --- |
| 3.48 | -0.089 |
| 3.68 | -0.129 |
| 3.88 | -0.138 |
| 4.08 | -0.132 |
| 4.28 | -0.119 |
| 4.58 | -0.097 |
| 4.88 | -0.076 |
| 5.38 | -0.048 |
| 5.88 | -0.030 |
| 6.88 | -0.012 |
| 7.88 | -0.006 |
| 9.88 | -0.001 |

Sn1cccc1 and COC=O, S···O

| distance (Å) | energy (eV) |
| --- | --- |
| 3.06 | -0.091 |
| 3.26 | -0.202 |
| 3.46 | -0.227 |
| 3.66 | -0.214 |
| 3.86 | -0.186 |
| 4.16 | -0.142 |
| 4.46 | -0.105 |
| 4.96 | -0.062 |
| 5.46 | -0.036 |
| 6.46 | -0.013 |
| 7.46 | -0.006 |
| 9.46 | -0.001 |

C=CCC(Cl)Cl and CBr, Cl···Br

| distance (Å) | energy (eV) |
| --- | --- |
| 3.66 | -0.112 |
| 3.86 | -0.158 |
| 4.06 | -0.168 |
| 4.26 | -0.161 |
| 4.46 | -0.146 |
| 4.76 | -0.120 |
| 5.06 | -0.095 |
| 5.56 | -0.063 |
| 6.06 | -0.042 |
| 7.06 | -0.019 |
| 8.06 | -0.010 |
| 10.06 | -0.003 |

C#C[C@@H](Br)CC and CCl, Br···Cl

| distance (Å) | energy (eV) |
| --- | --- |
| 3.90 | -0.105 |
| 4.10 | -0.153 |
| 4.30 | -0.165 |
| 4.50 | -0.157 |
| 4.70 | -0.141 |
| 5.00 | -0.113 |
| 5.30 | -0.088 |
| 5.80 | -0.056 |
| 6.30 | -0.036 |
| 7.30 | -0.016 |
| 8.30 | -0.008 |
| 10.30 | -0.003 |

N/N=C/C(F)F and CC#N, N···N

| distance (Å) | energy (eV) |
| --- | --- |
| 2.76 | -0.184 |
| 2.96 | -0.285 |
| 3.16 | -0.309 |
| 3.36 | -0.295 |
| 3.56 | -0.266 |
| 3.86 | -0.217 |
| 4.16 | -0.174 |
| 4.66 | -0.120 |
| 5.16 | -0.085 |
| 6.16 | -0.046 |
| 7.16 | -0.028 |
| 9.16 | -0.013 |